# Geometry (calculated, gas phase, Å, at the energy minimum)

## C=C[C@H](Cl)N/C=C\Br, C5H7BrClN

15
C=C[C@H](Cl)N/C=C\Br C5H7BrClN
C -0.372 -0.901 -0.463
Br -0.087 3.348 0.982
H 2.914 -1.446 -1.451
H 0.645 -2.199 -1.892
H 0.360 0.995 -0.219
C -1.095 0.722 1.158
N -0.128 0.266 0.282
H -1.962 2.281 2.311
C 2.081 -1.018 -0.913
H 2.296 -0.262 -0.172
C 0.840 -1.430 -1.158
H -1.775 -0.031 1.534
C -1.223 1.976 1.592
Cl -1.668 -0.647 -1.765
H -0.828 -1.654 0.175

Rotational constants (GHz): 1.924, 0.503, 0.446

## C=C[C@H](F)C[C@H](C=C)c1cccs1, C11H13FS

26
C=C[C@H](F)C[C@H](C=C)c1cccs1 C11H13FS
S 1.601 0.754 1.622
H -0.151 -1.993 -0.115
F -0.748 -0.829 -2.251
H -1.841 -1.671 3.601
C -0.587 -1.624 1.919
C -1.585 2.496 -2.343
H 3.893 1.557 1.394
H -2.343 3.156 -2.740
C 1.187 -0.549 0.572
H 0.102 -2.342 2.349
H 0.143 0.778 -1.441
H 4.350 -0.225 -0.480
C -1.855 1.231 -2.030
C 3.409 -0.101 0.033
C 3.197 0.836 1.001
H -0.592 2.904 -2.204
C 2.252 -0.894 -0.214
C -0.843 0.310 -1.438
C -1.657 -1.255 2.621
C -1.214 -0.144 -0.042
H -2.848 0.821 -2.176
H 2.198 -1.682 -0.950
C -0.202 -1.127 0.550
H -2.375 -0.538 2.249
H -1.291 0.743 0.591
H -2.200 -0.612 -0.078

Rotational constants (GHz): 0.834, 0.529, 0.420

## C=C[C@H](F)C[C@@H](C=C)c1cccs1, C11H13FS

26
C=C[C@H](F)C[C@@H](C=C)c1cccs1 C11H13FS
H -0.200 1.352 0.462
C -0.120 -0.788 0.392
H -1.583 2.469 -1.319
C 1.758 0.792 -0.127
H -1.647 -1.751 3.744
C 2.374 1.681 0.649
C -0.144 -2.297 2.382
H 0.411 -1.572 -0.155
C -1.470 1.621 -3.367
H 1.814 2.331 1.309
C -1.073 -2.550 3.299
H 3.450 1.785 0.639
S 0.194 -0.245 -2.859
C -0.274 0.780 -1.554
H -0.842 0.290 -5.002
C -0.803 0.596 -3.971
H 0.432 -3.104 1.943
C 0.188 -0.934 1.869
H 1.241 -0.709 2.055
H -1.272 -3.561 3.621
H -1.188 -0.956 0.243
C 0.268 0.591 -0.165
H -2.151 2.276 -3.888
F -0.545 0.027 2.562
H 2.344 0.152 -0.781
C -1.164 1.724 -1.981

Rotational constants (GHz): 1.208, 0.370, 0.337

## C=C[C@H](F)S/C=C\O, C5H7FOS

15
C=C[C@H](F)S/C=C\O C5H7FOS
H 2.336 0.858 0.357
H -2.033 -0.421 -1.420
S 0.372 1.416 -1.082
C 0.002 1.502 0.631
H 0.231 -0.427 -2.508
F 1.182 -1.078 -0.868
C -1.169 -0.865 -0.943
H -0.998 1.755 0.944
C 0.959 1.310 1.550
H 0.752 1.417 2.606
C 0.143 -0.350 -1.423
H -0.435 -2.214 0.493
H -2.278 -2.104 0.334
C -1.300 -1.778 0.016
O 2.235 0.980 1.312

Rotational constants (GHz): 2.359, 1.281, 1.194